Conformers (computed, gas phase, atoms numbered as in the SMILES, hydrogens last, ±0.004 eV):

**O=C(C[SiH3])CCl**

| conformer | shape | relative energy (eV) |
| --- | --- | --- |
| 1 | O1-C2-C3-Si4 -78°; O1-C2-C5-Cl6 149° | 0.000 |
| 2 | O1-C2-C3-Si4 -83°; O1-C2-C5-Cl6 -125° | 0.003 |
| 3 | O1-C2-C3-Si4 -11°; O1-C2-C5-Cl6 128° | 0.050 |
| 4 | O1-C2-C3-Si4 18°; O1-C2-C5-Cl6 -125° | 0.051 |

**O=C(C[SiH3])[N+](=O)[O-]**

| conformer | shape | relative energy (eV) |
| --- | --- | --- |
| 1 | O1-C2-C3-Si4 -94°; O1-C2-N5-O6 0° | 0.000 |
| 2 | O1-C2-C3-Si4 0°; O1-C2-N5-O6 -180° | 0.078 |